Computed reaction thermochemistry (isolated molecules, 298.15 K, from a machine-learned potential, ±3 kJ/mol)

reaction	type	heat of reaction (kJ/mol)	Gibbs energy of reaction (kJ/mol)	log10 K
CSC(N)C(=O)NCBr + chlorine, ClCl -> NC(SCCl)C(=O)NCBr + hydrogen chloride, Cl	chlorination of a saturated carbon	-107.4	-103.6	18.1
CSC(N)C(=O)NCBr + hydrogen chloride, Cl -> CSC(N)C(=O)NCCl + hydrogen bromide, Br	exchange of bromine for chlorine	9.2	9.0	-1.6
COc1cc(C(=O)O)nc(CN)n1 + chlorine, ClCl -> NCc1nc(OCCl)cc(C(=O)O)n1 + hydrogen chloride, Cl	chlorination of a saturated carbon	-118.8	-114.7	20.1
COc1cc(C(=O)O)nc(CN)n1 -> COc1ccnc(CN)n1 + carbon dioxide, O=C=O	loss of carbon dioxide	-19.3	-65.4	11.5
CCc1csc(NC(C)=O)n1 + nitric acid, O[N+](=O)[O-] -> CCc1nc(NC(C)=O)sc1[N+](=O)[O-] + water, O	nitration of the aromatic ring with nitric acid	-110.9	-103.8	18.2
CCc1csc(NC(C)=O)n1 + chlorine, ClCl -> CCc1nc(NC(C)=O)sc1Cl + hydrogen chloride, Cl	chlorination of the aromatic ring	-106.6	-104.8	18.4
CC(=O)NC1CC(CO)CCC1=O + hydrogen, [H][H] -> CC(=O)NC1CC(CO)CCC1O	hydrogenation of the C=O bond	-56.0	-19.1	3.4
CC(=O)NC1CC(CO)CCC1=O + water, O -> CC(=O)NC1CC(CO)CCC1(O)O	hydration of the carbonyl group	-32.6	17.5	-3.1